Computed bond dissociation enthalpies (isolated molecules, 298.15 K, some bonds left out, ±0.4 kcal/mol)

CNc1ncn(C=O)n1

bond: radicals formed; bond dissociation enthalpy (kcal/mol)
C-N: [CH3] + [NH]c1ncn(C=O)n1; 79.1
C-N: C[NH] + O=Cn1cn[c]n1; 113.2
C-N: CNC1=N[N]C=N1 + [CH]=O; 79.9
C-H: [CH2]Nc1ncn(C=O)n1 + [H]; 92.8
N-H: C[N]c1ncn(C=O)n1 + [H]; 94.4
C-H: CNc1n[c]n(C=O)n1 + [H]; 119.3
C-H: CNc1ncn([C]=O)n1 + [H]; 97.7

CNc1ncn[nH]1

C-N: [CH3] + [NH]c1ncn[nH]1; 71.5
C-N: C[NH] + [c]1ncn[nH]1; 109.1
C-H: [CH2]Nc1ncn[nH]1 + [H]; 92.7
C-H: CNc1n[c]n[nH]1 + [H]; 118.1
N-H: CNC1=NC=N[N]1 + [H]; 89.3

CNc1ncns1

C-N: [CH3] + [NH]c1ncns1; 76.6
C-N: C[NH] + [c]1ncns1; 106.9
C-H: [CH2]Nc1ncns1 + [H]; 92.7
C-H: CNc1n[c]ns1 + [H]; 112.2